# Reaction energies (calculated, isolated molecules, 298.15 K, ±0.6 kcal/mol)

reaction: heat of reaction (kcal/mol) | Gibbs energy of reaction (kcal/mol) | log10 K
- CNC(=O)C(N)C=O + C#N (hydrogen cyanide) = CNC(=O)C(N)C(O)C#N: -13.3 | -2.0 | 1.4
- CNC(=O)C(N)C=O + O (water) = CNC(=O)C(N)C(O)O: -7.7 | 3.9 | -2.9
- CNC(=O)C(N)C=O + ClCl (chlorine) = CNC(=O)C(N)(Cl)C=O + Cl (hydrogen chloride): -28.1 | -27.3 | 20.0
- CNC(=O)C(N)C=O + CO (methanol) = CNC(=O)C(N)C(O)OC: -12.0 | 1.4 | -1.0
- CNC(=O)C(N)C=O + [H][H] (hydrogen) = CNC(=O)C(N)CO: -18.6 | -9.6 | 7.0
- CNC(=O)C(N)C=O + C (methane) = CNC(C)=O (N-methylacetamide) + NCC=O: 7.9 | 4.3 | -3.1
- CNC(=O)C(N)C=O + OO (hydrogen peroxide) = CNC(=O)C(N)C(=O)O + O (water): -89.8 | -87.7 | 64.3
- CNC(=O)C(N)C=O + O (water) = CN (methylamine) + NC(C=O)C(=O)O: 9.6 | 9.4 | -6.9
- CNC(=O)C(N)CC(C)=O + O (water) = CNC(=O)C(N)CC(C)(O)O: -7.2 | 5.7 | -4.2
- CNC(=O)C(N)CC(C)=O + C (methane) = CC(C)=O (acetone) + CNC(=O)C(C)N: 4.9 | 1.8 | -1.3
- CNC(=O)C(N)CC(C)=O + CO (methanol) = CNC(=O)C(N)CC(C)(O)OC: -9.2 | 4.1 | -3.0
- CNC(=O)C(N)CC(C)=O + O (water) = CC(=O)CC(N)C(=O)O + CN (methylamine): 9.1 | 8.6 | -6.3
- CNC(=O)C(N)CC(C)=O + CN (methylamine) = CN=C(C)CC(N)C(=O)NC + O (water): -0.1 | 1.2 | -0.9
- CNC(=O)C(N)CC(C)=O + ClCl (chlorine) = CNC(=O)C(N)(Cl)CC(C)=O + Cl (hydrogen chloride): -30.2 | -29.4 | 21.5
- CNC(=O)C(N)CC(C)=O + C#N (hydrogen cyanide) = CNC(=O)C(N)CC(C)(O)C#N: -8.3 | 3.1 | -2.3
- CNC(=O)C(N)CC(C)=O + NO (hydroxylamine) = CNC(=O)C(N)CC(C)=NO + O (water): -9.7 | -8.3 | 6.1
- CNC(=O)C(N)CCO + ClCl (chlorine) = NC(CCO)C(=O)NCCl + Cl (hydrogen chloride): -28.9 | -27.8 | 20.4
- CNC(=O)C(N)CCO + C (methane) = CCO (ethanol) + CNC(=O)C(C)N: 5.0 | 2.0 | -1.4
- CNC(=O)C(N)CCO = C=CC(N)C(=O)NC + O (water): 11.7 | -0.1 | 0.1
- CNC(=O)C(N)CCO + O (water) = CN (methylamine) + NC(CCO)C(=O)O: 8.4 | 7.3 | -5.4
- CNC(=O)C(N)CCO + C (methane) = CNC(C)=O (N-methylacetamide) + NCCCO: 7.0 | 3.7 | -2.7
- CNC(=O)C(N)CCO = CNC(=O)C(N)CC=O + [H][H] (hydrogen): 17.6 | 8.4 | -6.2
- CNC(=O)C(N)CCO + ClCl (chlorine) = CNC(=O)C(N)(Cl)CCO + Cl (hydrogen chloride): -32.0 | -31.2 | 22.9
- CNC(=O)C(N)CN + O (water) = CN (methylamine) + NCC(N)C(=O)O: 8.4 | 8.1 | -5.9
- CNC(=O)C(N)CN + ClCl (chlorine) = CNC(=O)C(N)(Cl)CN + Cl (hydrogen chloride): -34.3 | -33.0 | 24.2
- CNC(=O)C(N)CN + C (methane) = CC(N)CN + CNC=O: 11.7 | 9.3 | -6.8
- CNC(=O)C(N)CN + C (methane) = CCN (ethylamine) + CNC(=O)CN: 8.6 | 5.8 | -4.2
- CNC(=O)C(N)CN + ClCl (chlorine) = CNC(=O)C(N)C(N)Cl + Cl (hydrogen chloride): -35.5 | -34.6 | 25.3
- CNC(=O)C(N)COC + ClCl (chlorine) = COCC(N)C(=O)NCCl + Cl (hydrogen chloride): -29.6 | -28.5 | 20.9
- CNC(=O)C(N)COC + ClCl (chlorine) = CNC(=O)C(N)COCCl + Cl (hydrogen chloride): -32.5 | -31.5 | 23.1
- CNC(=O)C(N)COC + C (methane) = CCOC + CNC(=O)CN: 6.3 | 3.7 | -2.7
- CNC(=O)C(N)COC + C (methane) = CNC=O + COCC(C)N: 10.0 | 7.6 | -5.6
- CNC(=O)C(N)COC + O (water) = CN (methylamine) + COCC(N)C(=O)O: 8.7 | 8.2 | -6.0
- CNC(=O)C(N)Cc1ccccc1 + C (methane) = CCc1ccccc1 (ethylbenzene) + CNC(=O)CN: 7.6 | 4.0 | -2.9
- CNC(=O)C(N)Cc1ccccc1 + C (methane) = CC(N)Cc1ccccc1 + CNC=O: 10.6 | 7.6 | -5.5
- CNC(=O)C(N)Cc1ccccc1 + ClCl (chlorine) = CNC(=O)C(N)C(Cl)c1ccccc1 + Cl (hydrogen chloride): -29.4 | -29.0 | 21.2
- CNC(=O)C(N)Cc1ccccc1 + ClCl (chlorine) = CNC(=O)C(N)Cc1cccc(Cl)c1 + Cl (hydrogen chloride): -28.6 | -28.1 | 20.6
- CNC(=O)C(N)Cc1ccccc1 + O (water) = CN (methylamine) + NC(Cc1ccccc1)C(=O)O: 9.0 | 8.4 | -6.2
- CNC(=O)C(N)Cc1ccccc1 + ClCl (chlorine) = CNC(=O)C(N)Cc1ccc(Cl)cc1 + Cl (hydrogen chloride): -29.5 | -29.0 | 21.2
- CNC(=O)C(N)Cc1ccccc1 + ClCl (chlorine) = NC(Cc1ccccc1)C(=O)NCCl + Cl (hydrogen chloride): -30.1 | -28.7 | 21.1